Enthalpies of isomers, calculated (gas phase, 298.15 K, ±0.013 eV)

C11H17FO2S

isomer: ΔH relative to the lowest isomer listed (eV)
F[C@@H]1OC[C@]2(SCC3CC3)CCCO[C@H]12: 0.041
F[C@@H]1OC[C@@]2(SCC3CC3)CCCO[C@@H]12: 0.000
F[C@@H]1OC[C@]2(SCC3CC3)CCCO[C@@H]12: 0.206
F[C@@H]1OC[C@@]2(SCC3CC3)CCCO[C@H]12: 0.283

C11H9BrN4O7

O=C(N/C=N/C1CC1)c1c(Br)c(O)c([N+](=O)[O-])c(O)c1[N+](=O)[O-]: 0.000
O=C(N/C=N\C1CC1)c1c(Br)c(O)c([N+](=O)[O-])c(O)c1[N+](=O)[O-]: 0.157